# Bond lengths and angles of C1SC[C@@H]2CC[C@@H]2CS1, computed (isolated molecules, atoms numbered as in the SMILES, hydrogens last)

| bond | length (Å) |
| --- | --- |
| C1-S2 | 1.803 |
| S2-C3 | 1.809 |
| C3-C4 | 1.512 |
| C4-C5 | 1.547 |
| C5-C6 | 1.542 |
| C6-C7 | 1.552 |
| C7-C8 | 1.518 |
| C8-S9 | 1.809 |
| S9-C1 | 1.800 |
| C7-C4 | 1.557 |

| angle | value (degrees) |
| --- | --- |
| S2-C1-S9 | 118.6 |
| C1-S2-C3 | 99.2 |
| S2-C3-C4 | 114.7 |
| C3-C4-C5 | 116.9 |
| C3-C4-C7 | 121.1 |
| C5-C4-C7 | 89.1 |
| C4-C5-C6 | 88.7 |
| C5-C6-C7 | 89.5 |
| C6-C7-C8 | 112.8 |
| C6-C7-C4 | 87.9 |
| C8-C7-C4 | 116.8 |
| C7-C8-S9 | 115.1 |
| C8-S9-C1 | 102.0 |